## Isomers, calculated (isolated molecules, 298.15 K)

### C9H15NO2 (±0.9 kJ/mol)

isomer                ΔH relative to the lowest isomer listed (kJ/mol)
COC/C=N\C(=O)CC1CCC1  0.0
COC/C=N/C(=O)CC1CCC1  2.4

### C5H8O (±0.7 kJ/mol)

isomer        ΔH relative to the lowest isomer listed (kJ/mol)
C=C/C=C(/C)O  0.0
C=C/C=C(\C)O  1.8

### C8H10N2O (±2 kJ/mol)

isomer                 ΔH relative to the lowest isomer listed (kJ/mol)
CNc1cccc(C(N)=O)c1     0.0
NCC(=O)c1cccc(N)c1     43.3
CC(=O)NNc1ccccc1       93.2
N[C@@H](C=O)Cc1ccncc1  95.7
CC#Cc1cc(COC)[nH]n1    302.4